Computed enthalpies of isomers of C8H12O2 (gas phase, 298.15 K, from a machine-learned potential, ±0.2 kcal/mol)

| isomer | relative enthalpy (kcal/mol) |
| --- | --- |
| C=CCC(=O)/C=C\COC | 0.9 |
| C=CCC(=O)/C=C/COC | 0.0 |